Reaction enthalpies from bond strengths (calculated, gas phase, 298.15 K, bond dissociation enthalpies in kJ/mol, ±3 kJ/mol)

CS(=O)(=O)C1CCN(Cc2ccccc2)CC1 + [H][H] → CN1CCC(S(C)(=O)=O)CC1 + c1ccccc1; broken C-C in CS(=O)(=O)C1CCN(Cc2ccccc2)CC1 401, H-H in [H][H] 435; formed C-H in CN1CCC(S(C)(=O)=O)CC1 390, C-H in c1ccccc1 471; ΔH 836 - 861 = -25 kJ/mol